Weakest bonds (computed, gas phase, 298.15 K, ±2 kJ/mol):

| molecule | weakest bond | bond dissociation enthalpy (kJ/mol) |
| --- | --- | --- |
| COOCc1ccc(C)cc1 | O-O | 164 |
| CC(=O)C(C)OO | O-O | 185 |
| CN(C)COC(=O)COO | O-O | 199 |